## Conformers (computed, gas phase, atoms numbered as in the SMILES, hydrogens last, from a machine-learned potential, ±0.1 kcal/mol)

### C=C(C(C)C)[C@]1(F)C[C@H](NN)C[C@@]1(SC)S(=O)(=O)c1ncccn1

conformer: shape, relative energy (kcal/mol)
1: C1-C2-C3-C4 -84°; C1-C2-C6-F7 153°; C8-C9-N10-N11 61°; C9-N10-N11-H38 155°; C12-C13-S14-C15 171°, 0.00
2: C1-C2-C3-C4 37°; C1-C2-C6-F7 151°; C8-C9-N10-N11 76°; C9-N10-N11-H38 -86°; C12-C13-S14-C15 171°, 0.14
3: C1-C2-C3-C4 82°; C1-C2-C6-F7 -20°; C8-C9-N10-N11 -48°; C9-N10-N11-H38 -148°; C12-C13-S14-C15 169°, 0.76
4: C1-C2-C3-C4 -29°; C1-C2-C6-F7 -23°; C8-C9-N10-N11 -67°; C9-N10-N11-H38 89°; C12-C13-S14-C15 172°, 2.16
5: C1-C2-C3-C4 -38°; C1-C2-C6-F7 -25°; C8-C9-N10-N11 63°; C9-N10-N11-H38 154°; C12-C13-S14-C15 164°, 2.26

### C=C(C(C)C)[C@]1(F)C[C@@H](NN)C[C@]1(SC)S(=O)(=O)c1ncccn1

1: C1-C2-C3-C4 -95°; C1-C2-C6-F7 155°; C8-C9-N10-N11 177°; C9-N10-N11-H38 80°; C12-C13-S14-C15 175°, 0.00
2: C1-C2-C3-C4 89°; C1-C2-C6-F7 -26°; C8-C9-N10-N11 -176°; C9-N10-N11-H38 82°; C12-C13-S14-C15 27°, 2.08
3: C1-C2-C3-C4 -119°; C1-C2-C6-F7 -168°; C8-C9-N10-N11 -62°; C9-N10-N11-H38 -156°; C12-C13-S14-C15 179°, 3.18
4: C1-C2-C3-C4 114°; C1-C2-C6-F7 173°; C8-C9-N10-N11 -171°; C9-N10-N11-H38 30°; C12-C13-S14-C15 -170°, 3.51
5: C1-C2-C3-C4 34°; C1-C2-C6-F7 152°; C8-C9-N10-N11 -67°; C9-N10-N11-H38 85°; C12-C13-S14-C15 -39°, 3.96

### C=C(C(C)C)[C@]1(F)C[C@@H](NN)C[C@@]1(SC)S(=O)(=O)c1ncccn1

1: C1-C2-C3-C4 -78°; C1-C2-C6-F7 146°; C8-C9-N10-N11 175°; C9-N10-N11-H38 79°; C12-C13-S14-C15 52°, 0.00
2: C1-C2-C3-C4 -89°; C1-C2-C6-F7 157°; C8-C9-N10-N11 67°; C9-N10-N11-H38 90°; C12-C13-S14-C15 39°, 0.99
3: C1-C2-C3-C4 -52°; C1-C2-C6-F7 -16°; C8-C9-N10-N11 -63°; C9-N10-N11-H38 -153°; C12-C13-S14-C15 41°, 2.68
4: C1-C2-C3-C4 80°; C1-C2-C6-F7 -2°; C8-C9-N10-N11 -60°; C9-N10-N11-H38 -155°; C12-C13-S14-C15 57°, 3.04
5: C1-C2-C3-C4 -49°; C1-C2-C6-F7 -21°; C8-C9-N10-N11 -63°; C9-N10-N11-H38 -151°; C12-C13-S14-C15 55°, 3.82

### C=C(C(C)C)[C@H]1C[C@]2(C(F)(F)F)CCCO[C@@H]2C[C@H]1S(N)(=O)=O

1: C1-C2-C3-C4 -23°; C1-C2-C6-C7 -21°; C7-C8-C9-F10 -58°; C18-C19-S20-N21 -160°; C19-S20-N21-H46 -99°; C2 on C6 equatorial; C9 on C8 equatorial; C13 on C8 axial; O16 on C17 equatorial; S20 on C19 axial; C7 on C8 equatorial; C9 on C8 axial; C18 on C17 axial, 0.00
2: C1-C2-C3-C4 -21°; C1-C2-C6-C7 -26°; C7-C8-C9-F10 -175°; C18-C19-S20-N21 -167°; C19-S20-N21-H46 133°, 0.02
3: C1-C2-C3-C4 -26°; C1-C2-C6-C7 -12°; C7-C8-C9-F10 -178°; C18-C19-S20-N21 -48°; C19-S20-N21-H46 114°; C2 on C6 equatorial; C9 on C8 equatorial; C13 on C8 axial; O16 on C17 equatorial; S20 on C19 axial; C7 on C8 equatorial; C9 on C8 axial; C18 on C17 axial, 1.23

### C=C(C(C)C)[C@H]1C[C@]2(C(F)(F)F)CCCO[C@@H]2C[C@@H]1S(N)(=O)=O

1: C1-C2-C3-C4 -18°; C1-C2-C6-C7 -54°; C7-C8-C9-F10 -58°; C18-C19-S20-N21 57°; C19-S20-N21-H46 121°; C2 on C6 equatorial; C9 on C8 equatorial; C13 on C8 axial; O16 on C17 equatorial; S20 on C19 equatorial; C7 on C8 equatorial; C9 on C8 axial; C18 on C17 axial, 0.00
2: C1-C2-C3-C4 -78°; C1-C2-C6-C7 124°; C7-C8-C9-F10 -58°; C18-C19-S20-N21 165°; C19-S20-N21-H46 -137°; C2 on C6 equatorial; C9 on C8 equatorial; C13 on C8 axial; O16 on C17 equatorial; S20 on C19 equatorial; C7 on C8 equatorial; C9 on C8 axial; C18 on C17 axial, 0.09
3: C1-C2-C3-C4 119°; C1-C2-C6-C7 -70°; C7-C8-C9-F10 -59°; C18-C19-S20-N21 58°; C19-S20-N21-H46 122°; C2 on C6 equatorial; C9 on C8 equatorial; C13 on C8 axial; O16 on C17 equatorial; S20 on C19 equatorial; C7 on C8 equatorial; C9 on C8 axial; C18 on C17 axial, 0.81
4: C1-C2-C3-C4 118°; C1-C2-C6-C7 -72°; C7-C8-C9-F10 61°; C18-C19-S20-N21 -63°; C19-S20-N21-H46 118°; C2 on C6 equatorial; C9 on C8 equatorial; C13 on C8 axial; O16 on C17 equatorial; S20 on C19 equatorial; C7 on C8 equatorial; C9 on C8 axial; C18 on C17 axial, 1.57

### C=C(C(C)C)[C@H]1C[C@@]2(C(F)(F)F)CCCO[C@H]2C[C@H]1S(N)(=O)=O

1: C1-C2-C3-C4 -26°; C1-C2-C6-C7 -17°; C7-C8-C9-F10 -66°; C18-C19-S20-N21 -30°; C19-S20-N21-H46 -144°, 0.00
2: C1-C2-C3-C4 -128°; C1-C2-C6-C7 -35°; C7-C8-C9-F10 -66°; C18-C19-S20-N21 -30°; C19-S20-N21-H46 -145°; hydrogen bond N21-H···O16 2.29 Å, 0.97
3: C1-C2-C3-C4 -21°; C1-C2-C6-C7 -27°; C7-C8-C9-F10 65°; C18-C19-S20-N21 -167°; C19-S20-N21-H46 134°, 1.87
4: C1-C2-C3-C4 -86°; C1-C2-C6-C7 139°; C7-C8-C9-F10 53°; C18-C19-S20-N21 79°; C19-S20-N21-H46 -75°; hydrogen bond N21-H···O16 2.02 Å, 2.69
5: C1-C2-C3-C4 -15°; C1-C2-C6-C7 -59°; C7-C8-C9-F10 -64°; C18-C19-S20-N21 -71°; C19-S20-N21-H46 127°, 2.95